**Vibrations, calculated (gas phase, harmonic)**

C[C@]1(B(O)O)CC[C@H](/N=N/[C@H](O)c2nnoc2C#N)[C@@]1(C)N, C11H17BN6O4:

Frequencies (harmonic, cm-1): 19, 25, 55, 58, 66, 80, 104, 112, 144, 167, 182, 194, 216, 234, 245, 252, 262, 279, 282, 321, 335, 353, 365, 382, 394, 431, 441, 483, 490, 514, 519, 524, 544, 578, 591, 599, 623, 673, 678, 687, 711, 734, 756, 801, 815, 847, 880, 923, 936, 948, 974, 993, 1003, 1007, 1029, 1030, 1048, 1063, 1096, 1124, 1138, 1145, 1155, 1174, 1180, 1197, 1224, 1258, 1263, 1273, 1290, 1304, 1305, 1336, 1336, 1342, 1385, 1394, 1401, 1410, 1414, 1420, 1439, 1468, 1492, 1495, 1502, 1508, 1520, 1526, 1609, 1642, 1660, 2296, 3021, 3042, 3046, 3049, 3063, 3064, 3092, 3109, 3110, 3121, 3123, 3127, 3430, 3474, 3544, 3602, 3851
Zero-point energy: 805 kJ/mol
Entropy at 298.15 K (vibrations below 60 cm^-1 counted as 60): 629.8 J/(mol K)
Rotational constants (GHz): 0.588, 0.150, 0.146

C[C@]1(B(O)O)CC[C@H](/N=N/[C@@H](O)c2nnoc2C#N)[C@@]1(C)N, C11H17BN6O4:

Frequencies (harmonic, cm-1): 10, 19, 35, 51, 55, 69, 97, 101, 154, 165, 174, 194, 216, 228, 245, 248, 270, 274, 289, 317, 337, 345, 370, 374, 382, 420, 437, 446, 493, 506, 516, 531, 538, 578, 581, 591, 621, 673, 682, 687, 710, 736, 756, 800, 822, 849, 883, 918, 927, 940, 973, 974, 1004, 1004, 1028, 1030, 1053, 1063, 1099, 1120, 1124, 1140, 1150, 1164, 1168, 1197, 1238, 1257, 1263, 1275, 1289, 1303, 1307, 1339, 1344, 1375, 1378, 1390, 1400, 1410, 1419, 1431, 1440, 1444, 1493, 1495, 1502, 1510, 1520, 1527, 1610, 1651, 1653, 2296, 3020, 3042, 3046, 3059, 3067, 3068, 3091, 3110, 3112, 3120, 3124, 3128, 3463, 3476, 3551, 3637, 3851
Zero-point energy: 804 kJ/mol
Entropy at 298.15 K (vibrations below 60 cm^-1 counted as 60): 635.9 J/(mol K)
Rotational constants (GHz): 0.586, 0.125, 0.125

C[C@]1(B(O)O)CC[C@H](/N=N\[C@@H](O)c2nnoc2C#N)[C@]1(C)N, C11H17BN6O4:

Frequencies (harmonic, cm-1): 18, 30, 40, 49, 65, 75, 109, 128, 140, 157, 177, 193, 217, 218, 234, 236, 257, 276, 288, 309, 321, 338, 357, 376, 389, 409, 418, 451, 459, 494, 518, 538, 542, 549, 572, 589, 603, 619, 642, 670, 683, 694, 704, 759, 807, 813, 861, 891, 898, 927, 950, 958, 969, 988, 1003, 1009, 1020, 1034, 1043, 1064, 1106, 1111, 1143, 1154, 1170, 1188, 1228, 1231, 1238, 1260, 1264, 1284, 1327, 1335, 1339, 1343, 1367, 1372, 1398, 1404, 1416, 1420, 1442, 1448, 1488, 1495, 1506, 1511, 1520, 1524, 1609, 1641, 1671, 2293, 3028, 3029, 3040, 3066, 3078, 3093, 3100, 3115, 3116, 3119, 3124, 3130, 3497, 3579, 3782, 3846, 3884
Zero-point energy: 802 kJ/mol
Entropy at 298.15 K (vibrations below 60 cm^-1 counted as 60): 636.1 J/(mol K)
Rotational constants (GHz): 0.575, 0.168, 0.158

C[C@]1(B(O)O)CCC[C@H]2[C@H](C#N)CCCN[C@H]21, C12H21BN2O2:

Frequencies (harmonic, cm-1): 58, 60, 99, 122, 154, 164, 200, 211, 237, 250, 266, 282, 292, 308, 330, 349, 394, 408, 420, 466, 474, 496, 519, 534, 541, 563, 603, 642, 659, 701, 784, 814, 824, 864, 876, 884, 913, 938, 954, 966, 967, 980, 1010, 1021, 1028, 1056, 1060, 1086, 1089, 1115, 1122, 1131, 1154, 1166, 1186, 1205, 1212, 1238, 1255, 1280, 1292, 1298, 1321, 1332, 1342, 1351, 1361, 1366, 1383, 1388, 1396, 1398, 1406, 1410, 1418, 1427, 1449, 1482, 1487, 1497, 1498, 1500, 1502, 1510, 1516, 1522, 2286, 2918, 2994, 2994, 3009, 3023, 3026, 3033, 3036, 3039, 3042, 3078, 3082, 3084, 3085, 3086, 3095, 3100, 3103, 3471, 3543, 3897
Zero-point energy: 878 kJ/mol
Entropy at 298.15 K (vibrations below 60 cm^-1 counted as 60): 516.1 J/(mol K)
Rotational constants (GHz): 0.586, 0.480, 0.379

C[C@]1(B(O)O)CCC[C@H]2[C@@H](C#N)CCCN[C@H]21, C12H21BN2O2:

Frequencies (harmonic, cm-1): 43, 76, 107, 117, 149, 164, 172, 202, 234, 239, 256, 275, 280, 301, 330, 338, 358, 369, 406, 420, 472, 482, 522, 552, 595, 611, 622, 680, 710, 722, 754, 776, 806, 837, 873, 876, 896, 941, 951, 954, 972, 987, 1006, 1019, 1033, 1064, 1069, 1097, 1103, 1106, 1115, 1134, 1147, 1165, 1188, 1198, 1224, 1232, 1244, 1272, 1297, 1304, 1312, 1314, 1329, 1339, 1363, 1371, 1375, 1383, 1387, 1396, 1400, 1407, 1413, 1427, 1430, 1486, 1490, 1492, 1499, 1502, 1504, 1507, 1510, 1514, 2281, 2997, 3004, 3010, 3019, 3027, 3034, 3036, 3040, 3044, 3049, 3070, 3074, 3084, 3085, 3085, 3091, 3104, 3112, 3490, 3590, 3842
Zero-point energy: 878 kJ/mol
Entropy at 298.15 K (vibrations below 60 cm^-1 counted as 60): 518.4 J/(mol K)
Rotational constants (GHz): 0.724, 0.392, 0.359

C[C@]1(B(O)O)CCC[C@H]2[C@@H]1NCCC[C@H]2C#N, C12H21BN2O2:

Frequencies (harmonic, cm-1): 48, 56, 81, 90, 123, 132, 155, 188, 215, 234, 265, 270, 288, 297, 322, 337, 351, 380, 409, 427, 464, 504, 524, 536, 540, 545, 598, 616, 640, 698, 715, 780, 789, 829, 848, 890, 895, 909, 932, 963, 972, 985, 1008, 1009, 1028, 1032, 1054, 1067, 1073, 1092, 1106, 1139, 1160, 1166, 1181, 1201, 1214, 1240, 1261, 1279, 1290, 1299, 1310, 1339, 1343, 1348, 1360, 1376, 1378, 1389, 1390, 1395, 1406, 1411, 1414, 1422, 1430, 1482, 1490, 1493, 1498, 1502, 1504, 1507, 1513, 1534, 2284, 2944, 2950, 2999, 3014, 3017, 3018, 3038, 3042, 3043, 3056, 3057, 3076, 3077, 3084, 3084, 3091, 3100, 3105, 3554, 3845, 3878
Zero-point energy: 875 kJ/mol
Entropy at 298.15 K (vibrations below 60 cm^-1 counted as 60): 533.2 J/(mol K)
Rotational constants (GHz): 0.661, 0.388, 0.320